**Conformers (computed, gas phase, atoms numbered as in the SMILES, hydrogens last, ±0.004 eV)**

CC(=O)N[C@@H](F)c1ccccc1:

conformer,shape,energy above the lowest (eV)
1,C1-C2-N4-C5 -172°; C2-N4-C5-F6 87°; N4-C5-C7-C8 53°,0.000
2,C1-C2-N4-C5 -172°; C2-N4-C5-F6 91°; N4-C5-C7-C8 53°,0.000
3,C1-C2-N4-C5 -176°; C2-N4-C5-F6 90°; N4-C5-C7-C8 -109°,0.007
4,C1-C2-N4-C5 13°; C2-N4-C5-F6 74°; N4-C5-C7-C8 47°,0.041
5,C1-C2-N4-C5 169°; C2-N4-C5-F6 -69°; N4-C5-C7-C8 51°,0.171

CC(=O)N[C@@H](N)c1ccccc1:

conformer,shape,energy above the lowest (eV)
1,C1-C2-N4-C5 -179°; C2-N4-C5-N6 67°; N4-C5-N6-H18 -61°; N4-C5-C7-C8 46°,0.000
2,C1-C2-N4-C5 -179°; C2-N4-C5-N6 67°; N4-C5-N6-H18 -61°; N4-C5-C7-C8 -132°,0.002
3,C1-C2-N4-C5 173°; C2-N4-C5-N6 152°; N4-C5-N6-H18 172°; N4-C5-C7-C8 93°,0.038
4,C1-C2-N4-C5 -179°; C2-N4-C5-N6 -58°; N4-C5-N6-H18 -58°; N4-C5-C7-C8 -156°; hydrogen bond N6-H···O3 2.29 Å,0.106

CC(=O)N[C@@H](c1ccccc1)C(C)C:

conformer,shape,energy above the lowest (eV)
1,C1-C2-N4-C5 -172°; C2-N4-C5-C6 129°; N4-C5-C6-C7 68°; N4-C5-C12-C13 57°,0.000
2,C1-C2-N4-C5 -171°; C2-N4-C5-C6 96°; N4-C5-C6-C7 -100°; N4-C5-C12-C13 57°,0.017
3,C1-C2-N4-C5 -173°; C2-N4-C5-C6 153°; N4-C5-C6-C7 46°; N4-C5-C12-C13 171°,0.019
4,C1-C2-N4-C5 175°; C2-N4-C5-C6 122°; N4-C5-C6-C7 14°; N4-C5-C12-C13 -62°,0.029
5,C1-C2-N4-C5 -178°; C2-N4-C5-C6 81°; N4-C5-C6-C7 38°; N4-C5-C12-C13 170°,0.052

CC(=O)N[C@@H](c1ccccc1)C(F)(F)F:

conformer,shape,energy above the lowest (eV)
1,C1-C2-N4-C5 -172°; C2-N4-C5-C6 99°; N4-C5-C6-C7 85°; N4-C5-C12-F13 -175°,0.000
2,C1-C2-N4-C5 -173°; C2-N4-C5-C6 99°; N4-C5-C6-C7 -89°; N4-C5-C12-F13 65°,0.001
3,C1-C2-N4-C5 -173°; C2-N4-C5-C6 102°; N4-C5-C6-C7 100°; N4-C5-C12-F13 -56°,0.004
4,C1-C2-N4-C5 16°; C2-N4-C5-C6 75°; N4-C5-C6-C7 28°; N4-C5-C12-F13 61°,0.106
5,C1-C2-N4-C5 1°; C2-N4-C5-C6 135°; N4-C5-C6-C7 53°; N4-C5-C12-F13 -60°,0.122

CC(=O)N[C@@H](c1ccccc1)C1CCC1:

conformer,shape,energy above the lowest (eV)
1,C1-C2-N4-C5 -176°; C2-N4-C5-C6 138°; N4-C5-C6-C7 -111°; N4-C5-C12-C13 172°,0.000
2,C1-C2-N4-C5 -173°; C2-N4-C5-C6 81°; N4-C5-C6-C7 69°; N4-C5-C12-C13 67°,0.009
3,C1-C2-N4-C5 -175°; C2-N4-C5-C6 135°; N4-C5-C6-C7 61°; N4-C5-C12-C13 -50°,0.023
4,C1-C2-N4-C5 -3°; C2-N4-C5-C6 70°; N4-C5-C6-C7 -143°; N4-C5-C12-C13 171°,0.057
5,C1-C2-N4-C5 177°; C2-N4-C5-C6 -78°; N4-C5-C6-C7 69°; N4-C5-C12-C13 162°,0.068

CC(=O)N[C@@H](c1ccccc1)[C@H]1CO1:

conformer,shape,energy above the lowest (eV)
1,C1-C2-N4-C5 -175°; C2-N4-C5-C6 86°; N4-C5-C6-C7 49°; N4-C5-C12-C13 -136°,0.000
2,C1-C2-N4-C5 -178°; C2-N4-C5-C6 92°; N4-C5-C6-C7 -133°; N4-C5-C12-C13 -136°,0.003
3,C1-C2-N4-C5 -173°; C2-N4-C5-C6 153°; N4-C5-C6-C7 -123°; N4-C5-C12-C13 95°,0.029
4,C1-C2-N4-C5 168°; C2-N4-C5-C6 72°; N4-C5-C6-C7 34°; N4-C5-C12-C13 -43°; hydrogen bond N4-H···O14 2.18 Å,0.039